## Computed proton affinity by substituent (isolated molecules, 298.15 K, machine-learned potential, ±0.5 kcal/mol)

| substituent | molecule | product | proton affinity (kcal/mol) |
| --- | --- | --- | --- |
| nitro | CN(C[N+](=O)[O-])C(=O)CC#N | CN(C[N+](=O)[O-])C(=[OH+])CC#N | 194.6 |
| cyano | CN(CC#N)C(=O)CC#N | CN(CC#N)C(=[OH+])CC#N | 196.6 |
| fluoro | CN(CF)C(=O)CC#N | CN(CF)C(=[OH+])CC#N | 198.7 |
| bromo | CN(CBr)C(=O)CC#N | CN(CBr)C(=[OH+])CC#N | 200.1 |
| trifluoromethyl | CN(CC(F)(F)F)C(=O)CC#N | CN(CC(F)(F)F)C(=[OH+])CC#N | 200.4 |
| chloro | CN(CCl)C(=O)CC#N | CN(CCl)C(=[OH+])CC#N | 200.8 |
| hydroxy | CN(CO)C(=O)CC#N | CN(CO)C(=[OH+])CC#N | 203.1 |
| mercapto | CN(CS)C(=O)CC#N | CN(CS)C(=[OH+])CC#N | 203.5 |
| methylsulfonyl | CN(CS(C)(=O)=O)C(=O)CC#N | CN(CS(C)(=O)=O)C(=[OH+])CC#N | 204.5 |
| formyl | CN(CC=O)C(=O)CC#N | CN(CC=O)C(=[OH+])CC#N | 205.6 |
| carboxy | CN(CC(=O)O)C(=O)CC#N | CN(CC(=O)O)C(=[OH+])CC#N | 205.7 |
| methylthio | CSCN(C)C(=O)CC#N | CSCN(C)C(=[OH+])CC#N | 205.9 |
| ethynyl | C#CCN(C)C(=O)CC#N | C#CCN(C)C(=[OH+])CC#N | 206.7 |
| methoxy | COCN(C)C(=O)CC#N | COCN(C)C(=[OH+])CC#N | 207.4 |
| H | CN(C)C(=O)CC#N | CN(C)C(=[OH+])CC#N | 207.5 |
| methoxycarbonyl | COC(=O)CN(C)C(=O)CC#N | COC(=O)CN(C)C(=[OH+])CC#N | 208.2 |
| vinyl | C=CCN(C)C(=O)CC#N | C=CCN(C)C(=[OH+])CC#N | 208.4 |
| acetyl | CC(=O)CN(C)C(=O)CC#N | CC(=O)CN(C)C(=[OH+])CC#N | 208.5 |
| methyl | CCN(C)C(=O)CC#N | CCN(C)C(=[OH+])CC#N | 209.3 |
| acetoxy | CC(=O)OCN(C)C(=O)CC#N | CC(=O)OCN(C)C(=[OH+])CC#N | 209.9 |
| ethyl | CCCN(C)C(=O)CC#N | CCCN(C)C(=[OH+])CC#N | 210.4 |
| cyclopropyl | CN(CC1CC1)C(=O)CC#N | CN(CC1CC1)C(=[OH+])CC#N | 210.4 |
| phenyl | CN(Cc1ccccc1)C(=O)CC#N | CN(Cc1ccccc1)C(=[OH+])CC#N | 210.7 |
| isopropyl | CC(C)CN(C)C(=O)CC#N | CC(C)CN(C)C(=[OH+])CC#N | 211.1 |
| tert-butyl | CN(CC(C)(C)C)C(=O)CC#N | CN(CC(C)(C)C)C(=[OH+])CC#N | 211.2 |
| 4-methylphenyl | Cc1ccc(CN(C)C(=O)CC#N)cc1 | Cc1ccc(CN(C)C(=[OH+])CC#N)cc1 | 212.0 |
| hydroxymethyl | CN(CCO)C(=O)CC#N | CN(CCO)C(=[OH+])CC#N | 212.7 |
| carbamoyl | CN(CC(N)=O)C(=O)CC#N | CN(CC(N)=O)C(=[OH+])CC#N | 213.2 |
| amino | CN(CN)C(=O)CC#N | CN(CN)C(=[OH+])CC#N | 213.5 |
| benzyl | CN(CCc1ccccc1)C(=O)CC#N | CN(CCc1ccccc1)C(=[OH+])CC#N | 214.9 |